Computed electron affinities of radicals (isolated molecules, 298.15 K, from a machine-learned potential, ±2 kJ/mol)

radical: anion, electron affinity (kJ/mol)
- C[C](C=O)CCCc1ccccc1: C[C-](C=O)CCCc1ccccc1, 165.1
- [CH2]C(=O)ON1CCC(C(C)C)CC1: [CH2-]C(=O)ON1CCC(C(C)C)CC1, 177.9
- COP(=O)(OC)OC=C[CH]C=O: COP(=O)(OC)OC=C[CH-]C=O, 211.3
- [O]CC(Br)OC(F)(F)F: [O-]CC(Br)OC(F)(F)F, 267.0